Deprotonation enthalpies, computed (gas phase, 298.15 K, ±0.5 kcal/mol):

COC1CCC1(S)NO:

ion formed: atom | deprotonation enthalpy (kcal/mol)
COC1CCC1([S-])NO: S | 341.6

COC1CCCC(N)C1NN:

COC1CCCC(N)C1[N-]N: N | 384.5
COC1CCCC([NH-])C1NN: N | 386.1
COC1CCCC(N)C1N[NH-]: N | 386.6

COC1CCCC1(N)N:

COC1CCCC1([NH-])N: N | 386.4

COC1CCCC1C=NO:

COC1CCCC1C=N[O-]: O | 361.1

COC1CCCC1S(=O)(=O)NC(Cc1ccccc1)n1cnnc1:

COC1CCCC1S(=O)(=O)[N-]C(Cc1ccccc1)n1cnnc1: N | 326.9
COC1CCC[C-]1S(=O)(=O)NC(Cc1ccccc1)n1cnnc1: C | 354.7